Relaxed molecules, calculated positions (Å). Atoms in the order of the SMILES, hydrogens last

N#C[C@](N)(Br)CO:

Bonds of each atom but hydrogen, with their lengths:
N1: C2 1.156
C2: N1 1.156, C3 1.462
C3: C2 1.462, N4 1.406, Br5 2.035, C6 1.530
N4: C3 1.406, H8 1.009, H9 1.011
Br5: C3 2.035
C6: C3 1.530, O7 1.394, H10 1.095, H11 1.089
O7: C6 1.394, H12 0.962

Triple bond: N1#C2

atom x y z
N1 -1.339 -1.005 2.213
C2 -0.835 -0.446 1.336
C3 -0.160 0.274 0.257
N4 0.724 1.233 0.782
Br5 -1.672 1.090 -0.834
C6 0.578 -0.669 -0.696
O7 -0.232 -1.655 -1.257
H8 0.297 1.832 1.473
H9 1.153 1.790 0.056
H10 1.067 -0.044 -1.451
H11 1.342 -1.177 -0.110
H12 -0.922 -1.222 -1.769

CC(=O)/C=C/N(C)CCC(=O)O:

Bonds of each atom but hydrogen, with their lengths:
C1: C2 1.512, H13 1.086, H14 1.090, H15 1.090
C2: C1 1.512, O3 1.222, C4 1.462
O3: C2 1.222
C4: C2 1.462, C5 1.358, H16 1.080
C5: C4 1.358, N6 1.348, H17 1.084
N6: C5 1.348, C7 1.451, C8 1.448
C7: N6 1.451, H18 1.087, H19 1.086, H20 1.093
C8: N6 1.448, C9 1.521, H21 1.093, H22 1.088
C9: C8 1.521, C10 1.502, H23 1.092, H24 1.090
C10: C9 1.502, O11 1.204, O12 1.346
O11: C10 1.204
O12: C10 1.346, H25 0.966

Double bonds: C2=O3, C4=C5, C10=O11

C4=C5 E: C2 and N6 on opposite sides

atom x y z
C1 2.424 1.283 2.921
C2 2.305 0.233 1.840
O3 3.067 -0.722 1.810
C4 1.237 0.440 0.863
C5 1.109 -0.450 -0.155
N6 0.201 -0.447 -1.151
C7 0.362 -1.328 -2.293
C8 -0.740 0.648 -1.264
C9 -1.896 0.518 -0.284
C10 -2.830 -0.600 -0.651
O11 -2.824 -1.213 -1.687
O12 -3.722 -0.838 0.328
H13 3.287 1.070 3.545
H14 1.521 1.287 3.531
H15 2.523 2.274 2.477
H16 0.597 1.303 0.973
H17 1.815 -1.273 -0.174
H18 -0.603 -1.734 -2.584
H19 1.025 -2.143 -2.020
H20 0.796 -0.795 -3.143
H21 -0.220 1.593 -1.088
H22 -1.125 0.658 -2.282
H23 -2.483 1.439 -0.257
H24 -1.533 0.347 0.729
H25 -4.295 -1.549 0.014

COC(=O)[C@H]1C(=O)NC(=O)[C@@H]1C:

Bonds of each atom but hydrogen, with their lengths:
C1: O2 1.435, H13 1.086, H14 1.083, H15 1.087
O2: C1 1.435, C3 1.333
C3: O2 1.333, O4 1.204, C5 1.511
O4: C3 1.204
C5: C3 1.511, C6 1.531, C11 1.528, H16 1.091
C6: C5 1.531, O7 1.203, N8 1.380
O7: C6 1.203
N8: C6 1.380, C9 1.388, H17 1.007
C9: N8 1.388, O10 1.203, C11 1.517
O10: C9 1.203
C11: C5 1.528, C9 1.517, C12 1.517, H18 1.093
C12: C11 1.517, H19 1.088, H20 1.090, H21 1.087

Double bonds: C3=O4, C6=O7, C9=O10

atom x y z
C1 2.926 -0.683 -1.864
O2 2.148 -0.091 -0.813
C3 0.849 -0.385 -0.858
O4 0.343 -1.129 -1.658
C5 0.085 0.356 0.214
C6 -0.397 1.706 -0.325
O7 0.233 2.509 -0.961
N8 -1.706 1.849 0.087
C9 -2.228 0.744 0.744
O10 -3.323 0.692 1.240
C11 -1.182 -0.354 0.689
C12 -1.055 -1.105 2.001
H13 2.551 -0.360 -2.831
H14 3.939 -0.334 -1.706
H15 2.875 -1.767 -1.801
H16 0.760 0.577 1.042
H17 -2.239 2.686 -0.087
H18 -1.505 -1.034 -0.104
H19 -0.351 -1.929 1.901
H20 -0.703 -0.444 2.793
H21 -2.020 -1.507 2.299

Cc1ccc(C2=CCC[C@H]2F)cc1:

Bonds of each atom but hydrogen, with their lengths:
C1: C2 1.502, H14 1.090, H15 1.089, H16 1.089
C2: C1 1.502, C3 1.397, C13 1.391
C3: C2 1.397, C4 1.387, H17 1.083
C4: C3 1.387, C5 1.399, H18 1.081
C5: C4 1.399, C6 1.468, C12 1.397
C6: C5 1.468, C7 1.341, C10 1.505
C7: C6 1.341, C8 1.501, H19 1.080
C8: C7 1.501, C9 1.537, H20 1.091, H21 1.092
C9: C8 1.537, C10 1.522, H22 1.087, H23 1.090
C10: C6 1.505, C9 1.522, F11 1.407, H24 1.090
F11: C10 1.407
C12: C5 1.397, C13 1.391, H25 1.081
C13: C2 1.391, C12 1.391, H26 1.084

Double bond: C6=C7
Aromatic bonds: C2:C3, C2:C13, C3:C4, C4:C5, C5:C12, C12:C13

atom x y z
C1 -1.448 -4.138 0.881
C2 -0.987 -2.738 0.593
C3 -1.617 -1.641 1.186
C4 -1.177 -0.348 0.947
C5 -0.085 -0.105 0.107
C6 0.391 1.260 -0.147
C7 0.238 2.341 0.632
C8 0.869 3.573 0.052
C9 1.206 3.141 -1.384
C10 1.207 1.619 -1.360
F11 2.520 1.143 -1.191
C12 0.538 -1.200 -0.496
C13 0.091 -2.494 -0.252
H14 -0.972 -4.524 1.783
H15 -2.525 -4.174 1.037
H16 -1.199 -4.810 0.061
H17 -2.472 -1.803 1.830
H18 -1.699 0.486 1.396
H19 -0.248 2.334 1.597
H20 0.198 4.433 0.076
H21 1.760 3.851 0.619
H22 2.157 3.519 -1.750
H23 0.422 3.478 -2.062
H24 0.848 1.166 -2.284
H25 1.390 -1.042 -1.143
H26 0.593 -3.328 -0.728

C=C[C@H](OC/C=C/CN)C(C)C:

Bonds of each atom but hydrogen, with their lengths:
C1: C2 1.331, H13 1.081, H14 1.080
C2: C1 1.331, C3 1.503, H15 1.085
C3: C2 1.503, O4 1.416, C10 1.533, H16 1.098
O4: C3 1.416, C5 1.423
C5: O4 1.423, C6 1.496, H17 1.089, H18 1.094
C6: C5 1.496, C7 1.333, H19 1.084
C7: C6 1.333, C8 1.504, H20 1.088
C8: C7 1.504, N9 1.453, H21 1.093, H22 1.092
N9: C8 1.453, H23 1.012, H24 1.012
C10: C3 1.533, C11 1.523, C12 1.523, H25 1.095
C11: C10 1.523, H26 1.090, H27 1.090, H28 1.089
C12: C10 1.523, H29 1.091, H30 1.089, H31 1.091

Double bonds: C1=C2, C6=C7

C3 [C@H]: H16, O4, C10 anticlockwise seen from C2
C6=C7 E: C5 and C8 on opposite sides

atom x y z
C1 0.021 -3.313 0.903
C2 0.850 -2.406 0.392
C3 0.427 -1.106 -0.232
O4 -0.960 -0.868 -0.071
C5 -1.280 -0.245 1.168
C6 -0.944 1.213 1.152
C7 -0.078 1.782 1.990
C8 0.304 3.237 2.009
N9 -0.302 4.106 1.014
C10 0.757 -1.051 -1.728
C11 -0.069 -2.051 -2.527
C12 0.570 0.364 -2.260
H13 -1.048 -3.151 0.897
H14 0.395 -4.232 1.330
H15 1.920 -2.588 0.401
H16 0.990 -0.297 0.253
H17 -2.352 -0.391 1.293
H18 -0.766 -0.747 1.993
H19 -1.436 1.804 0.388
H20 0.407 1.160 2.739
H21 0.080 3.646 2.997
H22 1.389 3.310 1.905
H23 -0.101 3.766 0.082
H24 -1.309 4.103 1.111
H25 1.815 -1.319 -1.816
H26 0.212 -2.014 -3.579
H27 -1.129 -1.811 -2.447
H28 0.076 -3.068 -2.167
H29 1.181 1.078 -1.706
H30 -0.472 0.666 -2.170
H31 0.852 0.420 -3.312

[O-]/[O+]=C\[SiH3]:

Bonds of each atom but hydrogen, with their lengths:
O1: O2 1.355
O2: O1 1.355, C3 1.275
C3: O2 1.275, Si4 1.884, H5 1.084
Si4: C3 1.884, H6 1.469, H7 1.476, H8 1.469

Double bond: O2=C3

O2=C3 Z: O1 and Si4 on the same side

atom x y z
O1 -0.052 -1.928 -0.337
O2 0.803 -1.435 0.591
C3 0.742 -0.168 0.718
Si4 -0.517 0.651 -0.420
H5 1.433 0.207 1.464
H6 -0.129 0.418 -1.818
H7 -0.420 2.091 -0.111
H8 -1.861 0.163 -0.085

O=NOCc1ccc(F)cc1:

Bonds of each atom but hydrogen, with their lengths:
O1: N2 1.172
N2: O1 1.172, O3 1.417
O3: N2 1.417, C4 1.442
C4: O3 1.442, C5 1.498, H12 1.087, H13 1.088
C5: C4 1.498, C6 1.394, C11 1.394
C6: C5 1.394, C7 1.390, H14 1.082
C7: C6 1.390, C8 1.384, H15 1.079
C8: C7 1.384, F9 1.342, C10 1.383
F9: C8 1.342
C10: C8 1.383, C11 1.389, H16 1.080
C11: C5 1.394, C10 1.389, H17 1.082

Double bond: O1=N2
Aromatic bonds: C5:C6, C5:C11, C6:C7, C7:C8, C8:C10, C10:C11

atom x y z
O1 -3.170 -1.201 2.333
N2 -2.016 -1.281 2.144
O3 -1.410 0.000 2.169
C4 -0.006 -0.137 1.871
C5 0.268 0.062 0.412
C6 0.224 -1.020 -0.466
C7 0.442 -0.844 -1.827
C8 0.702 0.434 -2.290
F9 0.917 0.614 -3.602
C10 0.752 1.532 -1.450
C11 0.533 1.334 -0.093
H12 0.486 0.622 2.474
H13 0.318 -1.122 2.202
H14 0.016 -2.011 -0.085
H15 0.412 -1.670 -2.521
H16 0.960 2.510 -1.858
H17 0.568 2.178 0.583

C=CCCC(=O)ON=C:

Bonds of each atom but hydrogen, with their lengths:
C1: C2 1.334, H10 1.080, H11 1.082
C2: C1 1.334, C3 1.497, H12 1.083
C3: C2 1.497, C4 1.525, H13 1.091, H14 1.091
C4: C3 1.525, C5 1.504, H15 1.091, H16 1.090
C5: C4 1.504, O6 1.196, O7 1.374
O6: C5 1.196
O7: C5 1.374, N8 1.409
N8: O7 1.409, C9 1.271
C9: N8 1.271, H17 1.079, H18 1.084

Double bonds: C1=C2, C5=O6, N8=C9

atom x y z
C1 1.445 1.956 2.236
C2 1.066 1.721 0.979
C3 -0.358 1.527 0.560
C4 -0.636 0.118 0.046
C5 0.031 -0.135 -1.278
O6 0.640 0.674 -1.915
O7 -0.072 -1.393 -1.822
N8 -0.823 -2.296 -1.043
C9 -0.870 -3.420 -1.634
H10 2.486 2.082 2.495
H11 0.720 2.033 3.036
H12 1.811 1.654 0.196
H13 -1.014 1.719 1.410
H14 -0.611 2.243 -0.223
H15 -0.304 -0.636 0.761
H16 -1.705 -0.052 -0.085
H17 -1.420 -4.198 -1.128
H18 -0.387 -3.597 -2.588